**Bond strengths, calculated (gas phase, 298.15 K, from a machine-learned potential, ±1.9 kJ/mol)**

**C=CC=CC=CCO**

bond	radicals formed	bond dissociation enthalpy (kJ/mol)
C-O	[CH2]C=CC=CC=C + [OH]	298
C-H	C=CC=CC=C[CH]O + [H]	304
C-H	C=CC=C[C]=CCO + [H]	406
C-H	C=[C]C=CC=CCO + [H]	408
C-C	[CH]=CC=CC=C + [CH2]O	413
C-H	C=CC=[C]C=CCO + [H]	436
O-H	C=CC=CC=CC[O] + [H]	441
C-H	C=CC=CC=[C]CO + [H]	462
C-H	C=C[C]=CC=CCO + [H]	462
C-H	[CH]=CC=CC=CCO + [H]	468
C-C	[CH]=C + [CH]=CC=CCO	492
C-C	[CH]=CC=C + [CH]=CCO	495

**C=CC=CC=CCOC**

bond	radicals formed	bond dissociation enthalpy (kJ/mol)
C-O	[CH2]C=CC=CC=C + C[O]	260
C-H	C=CC=CC=C[CH]OC + [H]	306
C-O	C=CC=CC=CC[O] + [CH3]	349
C-H	[CH2]OCC=CC=CC=C + [H]	404
C-H	C=[C]C=CC=CCOC + [H]	404
C-H	C=CC=C[C]=CCOC + [H]	407
C-C	[CH]=CC=CC=C + [CH2]OC	411
C-H	C=CC=[C]C=CCOC + [H]	433
C-H	C=C[C]=CC=CCOC + [H]	434
C-H	C=CC=CC=[C]COC + [H]	461
C-H	[CH]=CC=CC=CCOC + [H]	468
C-C	[CH]=C + [CH]=CC=CCOC	492
C-C	[CH]=CC=C + [CH]=CCOC	495

**C=CC=CC=CO**

bond	radicals formed	bond dissociation enthalpy (kJ/mol)
O-H	C=CC=CC=C[O] + [H]	299
C-H	C=[C]C=CC=CO + [H]	400
C-H	C=CC=C[C]=CO + [H]	426
C-H	C=CC=[C]C=CO + [H]	432
C-H	C=C[C]=CC=CO + [H]	435
C-H	C=CC=CC=[C]O + [H]	459
C-O	[CH]=CC=CC=C + [OH]	460
C-H	[CH]=CC=CC=CO + [H]	468
C-C	[CH]=C + [CH]=CC=CO	492
C-C	[CH]=CC=C + [CH]=CO	498

**C=CC=CC=COC**

bond	radicals formed	bond dissociation enthalpy (kJ/mol)
C-O	C=CC=CC=C[O] + [CH3]	210
C-H	C=[C]C=CC=COC + [H]	405
C-H	[CH2]OC=CC=CC=C + [H]	411
C-H	C=CC=C[C]=COC + [H]	415
C-O	[CH]=CC=CC=C + C[O]	425
C-H	C=C[C]=CC=COC + [H]	441
C-H	C=CC=[C]C=COC + [H]	441
C-H	C=CC=CC=[C]OC + [H]	460
C-H	[CH]=CC=CC=COC + [H]	468
C-C	[CH]=C + [CH]=CC=COC	492
C-C	[CH]=CC=C + [CH]=COC	498